## Geometry of COc1[nH]ncc1NCc1cncnc1Cl, C9H10ClN5O, calculated (gas phase, Å, at the energy minimum)

Rotational constants (GHz): 0.754, 0.347, 0.325

26
C9H10ClN5O
C -1.9495 -2.6490 -0.2992
O -2.1062 -1.2325 -0.1403
C -1.3809 -0.5266 -1.0345
N -1.9770 0.3487 -1.8764
N -1.0990 0.9985 -2.6594
C 0.0855 0.5150 -2.2956
C -0.0241 -0.4537 -1.2754
N 0.9819 -1.1838 -0.6095
C 1.0383 -0.9506 0.8367
C 1.0772 0.5016 1.2220
C -0.0419 1.1544 1.7243
N -0.0640 2.4529 2.0362
C 1.0717 3.1093 1.8324
N 2.2122 2.6071 1.3482
C 2.1870 1.3256 1.0490
Cl 3.6479 0.6594 0.3928
H -2.3609 -2.9636 -1.2574
H -0.8970 -2.9256 -0.2475
H -2.5035 -3.1084 0.5125
H -2.9557 0.5606 -1.9271
H 0.9815 0.8718 -2.7764
H 1.8833 -1.0005 -1.0263
H 0.1562 -1.4007 1.2941
H 1.9138 -1.4705 1.2208
H -0.9606 0.5990 1.8769
H 1.0834 4.1617 2.0792